**Calculated bond strengths of CN(C)c1ccc(C2CC2)s1 (isolated molecules, 298.15 K, ±0.5 kcal/mol)**

bond	radicals formed	bond dissociation enthalpy (kcal/mol)
C-N	[CH3] (methyl radical) + C[N]c1ccc(C2CC2)s1	60.5
C-N	C[N]C + [c]1ccc(C2CC2)s1	98.0
C-C	CN(C)c1cc[c]s1 + [CH]1CC1	117.0
C-H	[CH2]N(C)c1ccc(C2CC2)s1 + [H] (hydrogen atom)	90.5
C-H	CN(C)c1[c]cc(C2CC2)s1 + [H] (hydrogen atom)	115.4
C-H	CN(C)c1c[c]c(C2CC2)s1 + [H] (hydrogen atom)	114.8
C-H	CN(C)c1ccc([C]2CC2)s1 + [H] (hydrogen atom)	93.4
C-H	CN(C)c1ccc(C2[CH]C2)s1 + [H] (hydrogen atom)	108.7